Bond strengths of CSCC(=O)OCN(C)C, calculated (gas phase, 298.15 K, ±2 kJ/mol):

bond: radicals formed; bond dissociation enthalpy (kJ/mol)
- C-S: methyl radical, [CH3] + CN(C)COC(=O)C[S]; 311.4
- C-S: C[S] + [CH2]C(=O)OCN(C)C; 286.2
- C-C: [CH2]SC + CN(C)CO[C]=O; 346.5
- C-O: CSC[C]=O + CN(C)C[O]; 415.4
- C-O: CSCC([O])=O + [CH2]N(C)C; 346.5
- C-N: [CH2]OC(=O)CSC + C[N]C; 350.6
- C-N: C[N]COC(=O)CSC + methyl radical, [CH3]; 345.2
- C-H: [CH2]SCC(=O)OCN(C)C + hydrogen atom, [H]; 395.8
- C-H: CS[CH]C(=O)OCN(C)C + hydrogen atom, [H]; 361.4
- C-H: CSCC(=O)O[CH]N(C)C + hydrogen atom, [H]; 411.5
- C-H: [CH2]N(C)COC(=O)CSC + hydrogen atom, [H]; 391.9